Calculated isomers of C8H6O3S (isolated molecules, 298.15 K, ±2 kJ/mol)

isomer	ΔH relative to the lowest isomer listed (kJ/mol)
O=C1C[C@H](c2cccs2)C(=O)O1	0
O=CC(=O)CC(=O)c1cccs1	117
C#Cc1cc(SC)c(C(=O)O)o1	227
O=C(C(=O)[C@H]1CO1)c1cccs1	220